Bond strengths of NCCOC(=O)CCF, calculated (gas phase, 298.15 K, machine-learned potential, ±0.02 eV):

bond,radicals formed,bond dissociation enthalpy (eV)
C-C,[CH2]N + [CH2]OC(=O)CCF,3.612
C-N,[NH2] + [CH2]COC(=O)CCF,3.782
C-C,[CH2]C(=O)OCCN + [CH2]F,3.813
C-H,N[CH]COC(=O)CCF + [H],3.891
C-O,[CH2]CN + [O]C(=O)CCF,3.967
C-C,NCCO[C]=O + [CH2]CF,4.056
C-H,NCCOC(=O)[CH]CF + [H],4.164
C-H,NC[CH]OC(=O)CCF + [H],4.291
N-H,[NH]CCOC(=O)CCF + [H],4.366
C-H,NCCOC(=O)C[CH]F + [H],4.369
C-O,NCC[O] + O=[C]CCF,4.369
C-F,[CH2]CC(=O)OCCN + [F],4.873